Computed conformers of O=S(=O)(CF)C1(Oc2nsc(C(F)F)n2)CCCC1 (gas phase, atoms numbered as in the SMILES, hydrogens last, ±0.4 kJ/mol)

conformer: shape | relative energy (kJ/mol)
1: O1-S2-C4-F5 -49°; O1-S2-C6-O7 166°; S2-C6-O7-C8 68°; C6-O7-C8-N9 65°; S10-C11-C12-F13 107° | 0.00
2: O1-S2-C4-F5 48°; O1-S2-C6-O7 -168°; S2-C6-O7-C8 -60°; C6-O7-C8-N9 130°; S10-C11-C12-F13 -8° | 0.40
3: O1-S2-C4-F5 42°; O1-S2-C6-O7 141°; S2-C6-O7-C8 69°; C6-O7-C8-N9 1°; S10-C11-C12-F13 -19° | 6.11
4: O1-S2-C4-F5 53°; O1-S2-C6-O7 -167°; S2-C6-O7-C8 174°; C6-O7-C8-N9 -171°; S10-C11-C12-F13 -13° | 6.64
5: O1-S2-C4-F5 51°; O1-S2-C6-O7 -162°; S2-C6-O7-C8 -174°; C6-O7-C8-N9 -177°; S10-C11-C12-F13 -119° | 12.25